Distorted molecules: calculated positions (bohr), relaxed positions (bohr), forces (hartree/bohr, ±0.00018) and work on the way back, half of force times distance (hartree); atoms in the order of the SMILES, hydrogens last

O=CC[C@@H](Br)c1ccccc1

atom x y z x0 y0 z0 Fx Fy Fz work
O1 -1.231 0.213 5.165 -1.251 -0.073 5.195 -0.0686 -0.1343 -0.0321 0.0194
C2 -2.088 -2.080 4.397 -1.867 -2.081 4.310 0.1203 0.0938 -0.0261 0.0144
C3 -0.293 -3.618 2.307 -0.317 -3.531 2.410 -0.0500 0.0589 0.0060 0.0035
C4 1.769 -1.938 1.256 1.828 -1.960 1.330 0.0185 0.0243 0.0463 0.0020
Br5 4.244 -4.143 -0.358 4.190 -4.253 -0.395 0.0010 0.0014 -0.0065 0.0000
C6 0.868 0.297 -0.393 0.955 0.080 -0.433 -0.0368 -0.1589 -0.0394 0.0164
C7 1.236 2.644 0.220 1.348 2.601 0.203 0.0065 0.0508 0.0103 -0.0008
C8 0.333 4.493 -1.380 0.469 4.521 -1.362 0.0708 0.0680 0.0928 0.0066
C9 -0.765 3.756 -3.433 -0.806 3.932 -3.580 -0.0414 0.0797 -0.0825 0.0139
C10 -1.208 1.482 -4.310 -1.200 1.412 -4.229 -0.0103 -0.1429 0.0255 0.0060
C11 -0.565 -0.589 -2.621 -0.325 -0.502 -2.663 0.0304 0.0925 -0.0033 0.0077
H12 -3.575 -3.360 4.885 -3.635 -3.007 4.909 -0.0232 0.0119 0.0225 0.0031
H13 0.185 -5.291 3.212 0.411 -5.205 3.380 0.0255 -0.0275 0.0233 0.0037
H14 -1.451 -4.345 0.780 -1.559 -4.224 0.916 -0.0110 0.0058 -0.0050 0.0006
H15 2.843 -1.177 2.976 2.936 -1.147 2.853 -0.0134 -0.0076 -0.0273 0.0009
H16 2.244 3.009 1.874 2.311 3.057 1.947 0.0140 0.0111 0.0236 0.0016
H17 0.999 6.572 -0.890 0.778 6.472 -0.843 -0.0267 -0.0444 -0.0170 0.0048
H18 -1.351 5.226 -4.648 -1.486 5.421 -4.799 -0.0059 0.0189 -0.0154 0.0034
H19 -2.133 0.864 -6.038 -2.183 0.941 -5.955 0.0020 0.0173 -0.0006 0.0006
H20 -0.639 -2.459 -3.318 -0.597 -2.457 -3.198 -0.0018 -0.0189 0.0050 0.0002

Sum of the work: 0.1080 hartree. Energy above the relaxed shape: 0.1135 hartree

CC(C)/N=C/C=C/[SiH3]

atom x y z x0 y0 z0 Fx Fy Fz work
C1 -1.411 -3.680 -3.978 -1.389 -3.732 -4.249 -0.0028 -0.0501 -0.0872 0.0131
C2 -0.901 -0.815 -3.919 -1.074 -0.942 -3.631 -0.0665 -0.0486 0.1076 0.0243
C3 0.304 0.530 -6.100 0.214 0.464 -5.783 -0.0636 0.0132 0.0639 0.0126
N4 0.710 -1.002 -1.491 0.491 -0.717 -1.380 -0.0212 0.0739 0.0132 0.0136
C5 -0.290 0.244 0.431 -0.476 0.380 0.529 -0.0454 -0.0043 -0.0332 0.0023
C6 1.003 0.699 2.779 0.945 0.697 2.872 -0.0294 0.0090 0.0235 0.0019
C7 0.212 1.741 4.994 -0.022 1.845 4.919 -0.0720 0.0364 -0.0249 0.0113
Si8 1.988 2.428 7.916 1.769 2.253 7.904 0.0024 -0.0862 0.0030 0.0073
H9 -2.615 -3.907 -5.973 -2.529 -3.964 -5.947 0.0212 -0.0061 0.0521 0.0018
H10 0.496 -4.690 -4.512 0.456 -4.590 -4.566 -0.0356 0.0150 0.0154 0.0010
H11 -2.389 -4.851 -2.311 -2.308 -4.727 -2.701 0.0215 0.0410 -0.0366 0.0105
H12 -3.089 -0.165 -3.300 -2.945 -0.105 -3.296 0.0587 0.0039 -0.0192 0.0043
H13 0.410 2.435 -5.403 0.456 2.453 -5.314 0.0036 0.0126 -0.0128 -0.0004
H14 1.978 -0.299 -6.197 2.073 -0.348 -6.137 0.0787 -0.0300 -0.0223 0.0038
H15 -1.001 0.178 -7.525 -0.910 0.325 -7.503 -0.0114 0.0042 -0.0382 -0.0006
H16 -2.403 0.980 0.331 -2.408 1.131 0.503 0.0410 -0.0100 -0.0014 -0.0010
H17 2.833 0.141 2.618 2.850 -0.058 2.863 0.0568 -0.0188 0.0036 0.0028
H18 -1.985 2.679 5.003 -1.946 2.555 4.777 0.0583 -0.0315 -0.0025 0.0034
H19 0.518 1.052 10.146 0.423 1.042 10.026 0.0170 0.0121 -0.0222 0.0005
H20 2.012 4.907 8.651 2.061 4.961 8.510 0.0058 0.0466 0.0071 0.0009
H21 4.546 1.052 7.384 4.280 1.083 7.598 -0.0173 0.0178 0.0111 0.0038

Sum of the work: 0.1171 hartree. Energy above the relaxed shape: 0.1243 hartree